Reaction enthalpies from bond strengths, computed (gas phase, 298.15 K, bond dissociation enthalpies in kJ/mol, from a machine-learned potential, ±2 kJ/mol)

CC(F)c1ccc(N)cc1 + ClCl -> Cl + CC(F)(Cl)c1ccc(N)cc1: ΔH -132.7 kJ/mol
  broken: H-C in CC(F)c1ccc(N)cc1 363.5, Cl-Cl in ClCl 242.0
  formed: H-Cl in Cl 431.1, C-Cl in CC(F)(Cl)c1ccc(N)cc1 307.1